**Bonds broken and formed (computed, isolated molecules, 298.15 K, bond dissociation enthalpies in kJ/mol, from a machine-learned potential, ±2 kJ/mol)**

CC(=O)Nc1cscc1C(F)(F)F + N → CC(=O)NN + FC(F)(F)c1ccsc1: ΔH 106.1 kJ/mol
  broken: N-C in CC(=O)Nc1cscc1C(F)(F)F 467.6, N-H in N 448.6
  formed: N-N in CC(=O)NN 321.1, C-H in FC(F)(F)c1ccsc1 489.0